## Computed conformers (isolated molecules, atoms numbered as in the SMILES, hydrogens last, ±0.4 kJ/mol)

### CC(=O)OC(=O)C[C@@H]1CO1

conformer: shape | relative energy (kJ/mol)
1: C1-C2-O4-C5 163°; C2-O4-C5-O6 138°; O4-C5-C7-C8 -55°; C5-C7-C8-C9 143° | 0.00
2: C1-C2-O4-C5 46°; C2-O4-C5-O6 17°; O4-C5-C7-C8 102°; C5-C7-C8-C9 41° | 2.86
3: C1-C2-O4-C5 178°; C2-O4-C5-O6 115°; O4-C5-C7-C8 155°; C5-C7-C8-C9 -93° | 4.00
4: C1-C2-O4-C5 -41°; C2-O4-C5-O6 -9°; O4-C5-C7-C8 -163°; C5-C7-C8-C9 150° | 4.45

### CC(=O)OC(=O)CCN

1: C1-C2-O4-C5 -39°; C2-O4-C5-O6 -12°; O4-C5-C7-C8 -177°; C5-C7-C8-N9 65°; C7-C8-N9-H17 -77° | 0.00
2: C1-C2-O4-C5 155°; C2-O4-C5-O6 -29°; O4-C5-C7-C8 177°; C5-C7-C8-N9 68°; C7-C8-N9-H17 170° | 0.65
3: C1-C2-O4-C5 -39°; C2-O4-C5-O6 -9°; O4-C5-C7-C8 176°; C5-C7-C8-N9 -66°; C7-C8-N9-H17 75° | 1.41
4: C1-C2-O4-C5 41°; C2-O4-C5-O6 10°; O4-C5-C7-C8 178°; C5-C7-C8-N9 -65°; C7-C8-N9-H17 61° | 3.99
5: C1-C2-O4-C5 -165°; C2-O4-C5-O6 -146°; O4-C5-C7-C8 58°; C5-C7-C8-N9 -74°; C7-C8-N9-H17 178° | 4.81

### CC(=O)OC(=O)CN

1: C1-C2-O4-C5 38°; C2-O4-C5-O6 9°; O4-C5-C7-N8 -177°; C5-C7-N8-H14 61° | 0.00
2: C1-C2-O4-C5 -172°; C2-O4-C5-O6 -148°; O4-C5-C7-N8 161°; C5-C7-N8-H14 61° | 1.28
3: C1-C2-O4-C5 163°; C2-O4-C5-O6 138°; O4-C5-C7-N8 -15°; C5-C7-N8-H14 -138° | 1.71
4: C1-C2-O4-C5 40°; C2-O4-C5-O6 8°; O4-C5-C7-N8 166°; C5-C7-N8-H14 158° | 4.95
5: C1-C2-O4-C5 171°; C2-O4-C5-O6 154°; O4-C5-C7-N8 -153°; C5-C7-N8-H14 -40° | 5.47

### CC(=O)OC(=O)CS

1: C1-C2-O4-C5 -162°; C2-O4-C5-O6 -150°; O4-C5-C7-S8 46°; C5-C7-S8-H14 67° | 0.00
2: C1-C2-O4-C5 -33°; C2-O4-C5-O6 -4°; O4-C5-C7-S8 74°; C5-C7-S8-H14 -65° | 5.79
3: C1-C2-O4-C5 173°; C2-O4-C5-O6 139°; O4-C5-C7-S8 118°; C5-C7-S8-H14 -72° | 5.87
4: C1-C2-O4-C5 -174°; C2-O4-C5-O6 -138°; O4-C5-C7-S8 135°; C5-C7-S8-H14 52° | 5.98
5: C1-C2-O4-C5 -42°; C2-O4-C5-O6 -7°; O4-C5-C7-S8 -152°; C5-C7-S8-H14 -47° | 6.22